## Reaction thermochemistry, computed (gas phase, 298.15 K, ±2 to 5 kJ/mol)

reaction: type; heat of reaction (kJ/mol); Gibbs energy of reaction (kJ/mol); log10 K
Cc1ccccc1S(=O)(=O)Nc1ccccc1 + O[N+](=O)[O-] (nitric acid) ⇌ Cc1ccccc1S(=O)(=O)Nc1cccc([N+](=O)[O-])c1 + O (water): nitration of the aromatic ring with nitric acid; -125.7; -118.4; 20.7
Cc1ccccc1S(=O)(=O)Nc1ccccc1 + ClCl (chlorine) ⇌ Cc1ccccc1S(=O)(=O)Nc1cccc(Cl)c1 + Cl (hydrogen chloride): chlorination of the aromatic ring; -122.1; -118.8; 20.8
Cc1ccccc1S(=O)(=O)Nc1ccccc1 + ClCl (chlorine) ⇌ Cc1c(Cl)cccc1S(=O)(=O)Nc1ccccc1 + Cl (hydrogen chloride): chlorination of the aromatic ring; -118.5; -115.4; 20.2
Cc1ccccc1S(=O)(=O)Nc1ccccc1 + O[N+](=O)[O-] (nitric acid) ⇌ Cc1ccccc1S(=O)(=O)Nc1ccccc1[N+](=O)[O-] + O (water): nitration of the aromatic ring with nitric acid; -125.8; -116.5; 20.4
Cc1ccccc1S(=O)(=O)Nc1ccncn1 + ClCl (chlorine) ⇌ Cc1cccc(Cl)c1S(=O)(=O)Nc1ccncn1 + Cl (hydrogen chloride): chlorination of the aromatic ring; -93.5; -89.9; 15.8
Cc1ccccc1S(=O)(=O)Nc1ccncn1 + O[N+](=O)[O-] (nitric acid) ⇌ Cc1ccccc1S(=O)(=O)Nc1ccnc([N+](=O)[O-])n1 + O (water): nitration of the aromatic ring with nitric acid; -103.9; -97.1; 17.0
Cc1ccccc1S(=O)(=O)Nc1ccncn1 + ClCl (chlorine) ⇌ Cc1ccc(Cl)cc1S(=O)(=O)Nc1ccncn1 + Cl (hydrogen chloride): chlorination of the aromatic ring; -118.1; -115.2; 20.2
Cc1ccccc1S(=O)(=O)Nc1ccncn1 + O[N+](=O)[O-] (nitric acid) ⇌ Cc1cc([N+](=O)[O-])ccc1S(=O)(=O)Nc1ccncn1 + O (water): nitration of the aromatic ring with nitric acid; -117.4; -110.7; 19.4
Cc1cccn1P(CC(N)=O)CC(F)(F)F + ClCl (chlorine) ⇌ Cc1c(Cl)ccn1P(CC(N)=O)CC(F)(F)F + Cl (hydrogen chloride): chlorination of the aromatic ring; -116.5; -113.5; 19.9
Cc1cccn1P(CC(N)=O)CC(F)(F)F + ClCl (chlorine) ⇌ NC(=O)CP(CC(F)(F)F)n1cccc1CCl + Cl (hydrogen chloride): chlorination of a saturated carbon; -124.7; -118.5; 20.8
Cc1cccn1P(CC(N)=O)CC(F)(F)F + O[N+](=O)[O-] (nitric acid) ⇌ Cc1cc([N+](=O)[O-])cn1P(CC(N)=O)CC(F)(F)F + O (water): nitration of the aromatic ring with nitric acid; -127.3; -120.5; 21.1
Cc1cccn1P(CC(N)=O)CC(F)(F)F + O[N+](=O)[O-] (nitric acid) ⇌ Cc1ccc([N+](=O)[O-])n1P(CC(N)=O)CC(F)(F)F + O (water): nitration of the aromatic ring with nitric acid; -116.4; -106.8; 18.7
Cc1cccnc1NS(=O)(=O)c1ncno1 + O[N+](=O)[O-] (nitric acid) ⇌ Cc1cccnc1NS(=O)(=O)c1nc([N+](=O)[O-])no1 + O (water): nitration of the aromatic ring with nitric acid; -71.1; -64.5; 11.3
Cc1cccnc1NS(=O)(=O)c1ncno1 + ClCl (chlorine) ⇌ O=S(=O)(Nc1ncccc1CCl)c1ncno1 + Cl (hydrogen chloride): chlorination of a saturated carbon; -109.8; -106.4; 18.6
Cc1cccnc1NS(=O)(=O)c1ncno1 + ClCl (chlorine) ⇌ Cc1cccnc1NS(=O)(=O)c1nc(Cl)no1 + Cl (hydrogen chloride): chlorination of the aromatic ring; -104.6; -101.2; 17.7
Cc1cccnc1NS(=O)(=O)c1ncno1 + ClCl (chlorine) ⇌ Cc1c(Cl)ccnc1NS(=O)(=O)c1ncno1 + Cl (hydrogen chloride): chlorination of the aromatic ring; -120.2; -116.5; 20.4
Cc1ccn(C(=Nc2cncc3c2CC3)C(F)F)n1 + ClCl (chlorine) ⇌ Cc1cc(Cl)n(C(=Nc2cncc3c2CC3)C(F)F)n1 + Cl (hydrogen chloride): chlorination of the aromatic ring; -91.2; -87.6; 15.4
Cc1ccn(C(=Nc2cncc3c2CC3)C(F)F)n1 + O[N+](=O)[O-] (nitric acid) ⇌ Cc1cc([N+](=O)[O-])n(C(=Nc2cncc3c2CC3)C(F)F)n1 + O (water): nitration of the aromatic ring with nitric acid; -75.5; -68.2; 11.9
Cc1ccn(C(=Nc2cncc3c2CC3)C(F)F)n1 + C (methane) ⇌ CC(F)F + Cc1ccn(C=Nc2cncc3c2CC3)n1: exchange of groups with methane; -26.6; -37.3; 6.5
Cc1ccn(C(=Nc2cncc3c2CC3)C(F)F)n1 + ClCl (chlorine) ⇌ Cc1ccn(C(=Nc2cncc3c2CC3)C(F)(F)Cl)n1 + Cl (hydrogen chloride): chlorination of a saturated carbon; -107.2; -101.7; 17.8
Cc1ccnc(C(=O)O)c1C#N + O (water) ⇌ Cc1ccnc(C(=O)O)c1C(N)=O: addition of water to the C≡N bond; -77.9; -29.8; 5.2
Cc1ccnc(C(=O)O)c1C#N + C (methane) ⇌ Cc1ccnc(C)c1C#N + O=CO (formic acid): exchange of groups with methane; 13.7; 0.4; -0.1
Cc1ccnc(C(=O)O)c1C#N + ClCl (chlorine) ⇌ N#Cc1c(CCl)ccnc1C(=O)O + Cl (hydrogen chloride): chlorination of a saturated carbon; -102.1; -98.7; 17.3
Cc1ccnc(C(=O)O)c1C#N + ClCl (chlorine) ⇌ Cc1cc(Cl)nc(C(=O)O)c1C#N + Cl (hydrogen chloride): chlorination of the aromatic ring; -122.4; -120.4; 21.1
Cc1ccnc(NN)n1 + ClCl (chlorine) ⇌ Cc1nc(NN)ncc1Cl + Cl (hydrogen chloride): chlorination of the aromatic ring; -116.3; -113.2; 19.8
Cc1ccnc(NN)n1 + O[N+](=O)[O-] (nitric acid) ⇌ Cc1nc(NN)ncc1[N+](=O)[O-] + O (water): nitration of the aromatic ring with nitric acid; -114.4; -108.3; 19.0
Cc1ccnc(NN)n1 + ClCl (chlorine) ⇌ NNc1nccc(CCl)n1 + Cl (hydrogen chloride): chlorination of a saturated carbon; -106.2; -102.6; 18.0
Cc1ccnnc1 + ClCl (chlorine) ⇌ Cc1cnncc1Cl + Cl (hydrogen chloride): chlorination of the aromatic ring; -123.1; -119.0; 20.8
Cc1ccnnc1 + ClCl (chlorine) ⇌ Cc1cnnc(Cl)c1 + Cl (hydrogen chloride): chlorination of the aromatic ring; -123.0; -121.0; 21.2
Cc1ccnnc1 + O[N+](=O)[O-] (nitric acid) ⇌ Cc1cnncc1[N+](=O)[O-] + O (water): nitration of the aromatic ring with nitric acid; -104.7; -96.2; 16.8
Cc1ccnnc1 + O[N+](=O)[O-] (nitric acid) ⇌ Cc1ccnnc1[N+](=O)[O-] + O (water): nitration of the aromatic ring with nitric acid; -105.3; -98.0; 17.2